Conformers of CC(=O)O/N=C\CC#N (calculated, gas phase, atoms numbered as in the SMILES, hydrogens last, ±0.1 kcal/mol)

conformer: shape, relative energy (kcal/mol)
- 1: C1-C2-O4-N5 1°; C2-O4-N5-C6 -180°; N5-C6-C7-C8 -180°, 0.00
- 2: C1-C2-O4-N5 -178°; C2-O4-N5-C6 -179°; N5-C6-C7-C8 -111°, 1.82